# Electron affinities of radicals, calculated (gas phase, 298.15 K, ±0.5 kcal/mol)

| radical | anion | electron affinity (kcal/mol) |
| --- | --- | --- |
| CSC1C[C](C(C)(C)C)C(=O)O1 | CSC1C[C-](C(C)(C)C)C(=O)O1 | 42.8 |
| CS[C]1CC(C(C)(C)C)OC1=O | CS[C-]1CC(C(C)(C)C)OC1=O | 42.1 |
| CSC1C[C](C(C)=O)C(=O)O1 | CSC1C[C-](C(C)=O)C(=O)O1 | 67.5 |
| [CH2]C(=O)C1CC(SC)OC1=O | [CH2-]C(=O)C1CC(SC)OC1=O | 56.4 |
| CS[C]1CC(C(C)=O)OC1=O | CS[C-]1CC(C(C)=O)OC1=O | 48.6 |
| CSC1C[C](C(C)=O)OC1=O | CSC1C[C-](C(C)=O)OC1=O | 43.9 |
| [CH2]C(=O)C1CC(SC)C(=O)O1 | [CH2-]C(=O)C1CC(SC)C(=O)O1 | 59.8 |
| CS[C]1CC(C(C)C)OC1=O | CS[C-]1CC(C(C)C)OC1=O | 41.8 |
| CSC1C[C](C(N)=O)C(=O)O1 | CSC1C[C-](C(N)=O)C(=O)O1 | 64.8 |
| CSC1CC(C([NH])=O)C(=O)O1 | CSC1CC(C([NH-])=O)C(=O)O1 | 78.4 |